# Calculated bond strengths (gas phase, 298.15 K, from a machine-learned potential, ±2 kJ/mol)

## O=Cc1ccnc(S)n1

bond: radicals formed; bond dissociation enthalpy (kJ/mol)
- C-S: O=Cc1ccn[c]n1 + sulfanyl radical ([SH]); 366.4
- S-H: O=Cc1ccnc([S])n1 + hydrogen atom ([H]); 375.6
- C-C: formyl radical ([CH]=O) + Sc1n[c]ccn1; 384.3
- C-H: O=[C]c1ccnc(S)n1 + hydrogen atom ([H]); 392.9
- C-H: O=Cc1c[c]nc(S)n1 + hydrogen atom ([H]); 450.0
- C-H: O=Cc1[c]cnc(S)n1 + hydrogen atom ([H]); 490.1

## O=Cc1nccc(Br)n1

- C-Br: O=Cc1n[c]ccn1 + bromine atom ([Br]); 319.5
- C-C: formyl radical ([CH]=O) + Brc1ccn[c]n1; 382.3
- C-H: O=[C]c1nccc(Br)n1 + hydrogen atom ([H]); 383.3
- C-H: O=Cc1n[c]cc(Br)n1 + hydrogen atom ([H]); 450.4
- C-H: O=Cc1nc[c]c(Br)n1 + hydrogen atom ([H]); 484.6